# Computed effects of one substituent (isolated molecules, 298.15 K, machine-learned potential, ±0.5 kcal/mol)

## Bond dissociation enthalpy

substituent: molecule | product | bond dissociation enthalpy (kcal/mol)
H: CC(=O)NCCO | CC(=O)[N]CCO + [H] | 107.3
isopropyl: CC(C)CC(=O)NCCO | CC(C)CC(=O)[N]CCO + [H] | 107.5
mercapto: O=C(CS)NCCO | O=C(CS)[N]CCO + [H] | 109.0
nitro: O=C(C[N+](=O)[O-])NCCO | O=C(C[N+](=O)[O-])[N]CCO + [H] | 109.4
amino: NCC(=O)NCCO | NCC(=O)[N]CCO + [H] | 109.4
hydroperoxy: O=C(COO)NCCO | O=C(COO)[N]CCO + [H] | 109.6
oxiranyl: O=C(CC1CO1)NCCO | O=C(CC1CO1)[N]CCO + [H] | 110.0
ethynyl: C#CCC(=O)NCCO | C#CCC(=O)[N]CCO + [H] | 110.1
chloro: O=C(CCl)NCCO | O=C(CCl)[N]CCO + [H] | 110.2
methylsulfonyl: CS(=O)(=O)CC(=O)NCCO | CS(=O)(=O)CC(=O)[N]CCO + [H] | 110.7
dimethylamino: CN(C)CC(=O)NCCO | CN(C)CC(=O)[N]CCO + [H] | 111.1
fluoro: O=C(CF)NCCO | O=C(CF)[N]CCO + [H] | 111.5

## Deprotonation enthalpy

substituent: molecule | product | deprotonation enthalpy (kcal/mol)
nitro: CCN1CCC([N+](=O)[O-])CC1 | CCN1CC[C-]([N+](=O)[O-])CC1 | 355.8
formyl: CCN1CCC(C=O)CC1 | CCN1CC[C-](C=O)CC1 | 362.1
acetyl: CCN1CCC(C(C)=O)CC1 | CCN1CC[C-](C(C)=O)CC1 | 366.5
carboxy: CCN1CCC(C(=O)O)CC1 | CCN1CC[C-](C(=O)O)CC1 | 367.1
methylsulfonyl: CCN1CCC(S(C)(=O)=O)CC1 | CCN1CC[C-](S(C)(=O)=O)CC1 | 367.9
methoxycarbonyl: CCN1CCC(C(=O)OC)CC1 | CCN1CC[C-](C(=O)OC)CC1 | 370.1
carbamoyl: CCN1CCC(C(N)=O)CC1 | CCN1CC[C-](C(N)=O)CC1 | 373.6
cyano: CCN1CCC(C#N)CC1 | CCN1CC[C-](C#N)CC1 | 373.6

carboxy: O=C(O)CNC(=O)O | O=C([O-])CNC(=O)O | 325.1
trifluoromethoxy: O=C(O)CNOC(F)(F)F | O=C([O-])CNOC(F)(F)F | 329.8
methylsulfinyl: CS(=O)NCC(=O)O | CS(=O)NCC(=O)[O-] | 331.3
hydroxymethyl: O=C(O)CNCO | O=C([O-])CNCO | 332.7
phenoxy: O=C(O)CNOc1ccccc1 | O=C([O-])CNOc1ccccc1 | 333.3
acetoxy: CC(=O)ONCC(=O)O | CC(=O)ONCC(=O)[O-] | 333.7
isopropenyl: C=C(C)NCC(=O)O | C=C(C)NCC(=O)[O-] | 336.0
propargyl: C#CCNCC(=O)O | C#CCNCC(=O)[O-] | 338.3
amino: NNCC(=O)O | NNCC(=O)[O-] | 338.9
isopropyl: CC(C)NCC(=O)O | CC(C)NCC(=O)[O-] | 340.8
cyclopropyl: O=C(O)CNC1CC1 | O=C([O-])CNC1CC1 | 340.9
H: glycine (NCC(=O)O) | NCC(=O)[O-] | 342.4